**Calculated enthalpies of homolysis (isolated molecules, 298.15 K, ±0.4 kcal/mol)**

**OCCOCBr**

bond: radicals formed | enthalpy of homolysis (kcal/mol)
O-H: [O]CCOCBr + [H] (hydrogen atom) | 107.1
C-H: OC[CH]OCBr + [H] (hydrogen atom) | 98.0
C-H: OCCO[CH]Br + [H] (hydrogen atom) | 97.1
C-O: [OH] (hydroxyl radical) + [CH2]COCBr | 95.9
C-H: O[CH]COCBr + [H] (hydrogen atom) | 95.7
C-O: [CH2]CO + [O]CBr | 87.7
C-O: [O]CCO + [CH2]Br | 87.5
C-C: [CH2]O + [CH2]OCBr | 86.8
C-Br: [CH2]OCCO + [Br] (bromine atom) | 69.3

**OCCOCC(F)(F)F**

C-F: OCCOC[C](F)F + [F] (fluorine atom) | 127.2
O-H: [O]CCOCC(F)(F)F + [H] (hydrogen atom) | 107.1
C-H: OC[CH]OCC(F)(F)F + [H] (hydrogen atom) | 97.0
C-H: OCCO[CH]C(F)(F)F + [H] (hydrogen atom) | 96.2
C-O: [OH] (hydroxyl radical) + [CH2]COCC(F)(F)F | 96.1
C-H: O[CH]COCC(F)(F)F + [H] (hydrogen atom) | 94.7
C-C: [CH2]OCCO + F[C](F)F | 94.5
C-O: [CH2]CO + [O]CC(F)(F)F | 88.0
C-C: [CH2]O + [CH2]OCC(F)(F)F | 86.0
C-O: [O]CCO + [CH2]C(F)(F)F | 85.5